Molecules in contact, calculated (isolated molecules, best geometry found, against the relaxed molecules far apart, from a machine-learned potential, ±0.1 kcal/mol)

pair,binding energy (kcal/mol),closest contact
ammonia (N) with bromomethane (CBr),3.3,N···H 2.48 Å
CC(C)(C)CN with fluoromethane (CF),3.6,H···F 2.39 Å
CS[C@@H]1N[C@@H]1C with fluorobenzene (Fc1ccccc1),4.5,N···H 2.50 Å
O=C(Br)C1CC1 with pyrrole (c1cc[nH]c1),6.3,H···C 2.71 Å
Cln1cccc1 with OC=O,6.3,C···H 2.30 Å
dimethyl sulfone (CS(C)(=O)=O) with hydrogen peroxide (OO),10.0,O···H 1.83 Å

9
N and CBr, binding energy 3.3 kcal/mol
N 0.5492 -0.9474 -1.4242
H 0.7288 -0.2830 -2.1652
H 1.2770 -0.8079 -0.7348
H 0.6859 -1.8680 -1.8192
C -0.8358 0.7259 1.2037
Br 1.0136 1.2636 1.4427
H -1.4139 1.6271 1.0440
H -1.1425 0.2205 2.1104
H -0.8622 0.0692 0.3425

24
CC(C)(C)CN and CF, binding energy 3.6 kcal/mol
C -1.1952 1.6903 1.0965
C -0.8399 0.2406 0.7785
C -1.2270 -0.6440 1.9598
C -1.5953 -0.2039 -0.4703
C 0.6778 0.1789 0.5382
N 1.2643 -1.1140 0.2096
H -0.9420 2.3453 0.2613
H -2.2627 1.7943 1.2947
H -0.6531 2.0402 1.9769
H -1.0117 -1.6945 1.7599
H -2.2954 -0.5627 2.1643
H -0.6880 -0.3494 2.8624
H -1.3914 -1.2480 -0.7107
H -1.3122 0.4004 -1.3333
H -2.6712 -0.1041 -0.3202
H 1.1826 0.5564 1.4313
H 0.9206 0.8661 -0.2764
H 0.8568 -1.4751 -0.6428
H 1.0810 -1.7866 0.9418
C 2.4925 -0.1707 -2.6987
F 1.1319 -0.4483 -2.7780
H 2.6488 0.8633 -2.9951
H 2.8118 -0.3354 -1.6733
H 3.0170 -0.8390 -3.3765